**Conformers, calculated (isolated molecules, atoms numbered as in the SMILES, hydrogens last, machine-learned potential, ±0.1 kcal/mol)**

O=C(O)C/C=C/C=C/C=C/B(O)O:

conformer,shape,energy above the lowest (kcal/mol)
1,O1-C2-O3-H14 1°; O1-C2-C4-C5 -121°; C2-C4-C5-C6 118°; C5-C6-C7-C8 180°; C7-C8-C9-C10 179°,0.00
2,O1-C2-O3-H14 1°; O1-C2-C4-C5 -123°; C2-C4-C5-C6 117°; C5-C6-C7-C8 -180°; C7-C8-C9-C10 180°,2.50
3,O1-C2-O3-H14 -1°; O1-C2-C4-C5 79°; C2-C4-C5-C6 119°; C5-C6-C7-C8 -179°; C7-C8-C9-C10 -180°,2.73

O=C(O)C/C=C/C=C/C=C\B(O)O:

conformer,shape,energy above the lowest (kcal/mol)
1,O1-C2-O3-H14 1°; O1-C2-C4-C5 -122°; C2-C4-C5-C6 116°; C5-C6-C7-C8 180°; C7-C8-C9-C10 180°,0.00
2,O1-C2-O3-H14 -1°; O1-C2-C4-C5 78°; C2-C4-C5-C6 120°; C5-C6-C7-C8 -180°; C7-C8-C9-C10 -180°,0.21
3,O1-C2-O3-H14 1°; O1-C2-C4-C5 -122°; C2-C4-C5-C6 117°; C5-C6-C7-C8 -180°; C7-C8-C9-C10 -176°,1.30
4,O1-C2-O3-H14 0°; O1-C2-C4-C5 14°; C2-C4-C5-C6 134°; C5-C6-C7-C8 -179°; C7-C8-C9-C10 -176°,2.56
5,O1-C2-O3-H14 1°; O1-C2-C4-C5 -79°; C2-C4-C5-C6 -119°; C5-C6-C7-C8 179°; C7-C8-C9-C10 -180°,2.98

O=C(O)C/C=C/C=C\C=C/B(O)O:

conformer,shape,energy above the lowest (kcal/mol)
1,O1-C2-O3-H14 1°; O1-C2-C4-C5 -122°; C2-C4-C5-C6 118°; C5-C6-C7-C8 -179°; C7-C8-C9-C10 179°,0.00
2,O1-C2-O3-H14 1°; O1-C2-C4-C5 -122°; C2-C4-C5-C6 115°; C5-C6-C7-C8 -180°; C7-C8-C9-C10 -172°,0.90
3,O1-C2-O3-H14 1°; O1-C2-C4-C5 -122°; C2-C4-C5-C6 117°; C5-C6-C7-C8 178°; C7-C8-C9-C10 175°,0.95
4,O1-C2-O3-H14 1°; O1-C2-C4-C5 -122°; C2-C4-C5-C6 116°; C5-C6-C7-C8 -180°; C7-C8-C9-C10 -179°,2.71
5,O1-C2-O3-H14 -1°; O1-C2-C4-C5 80°; C2-C4-C5-C6 119°; C5-C6-C7-C8 -180°; C7-C8-C9-C10 180°,2.93

O=C(O)C/C=C/C=C/C=C/C(F)(F)F:

conformer,shape,energy above the lowest (kcal/mol)
1,O1-C2-O3-H15 0°; O1-C2-C4-C5 -11°; C2-C4-C5-C6 -130°; C5-C6-C7-C8 -179°; C7-C8-C9-C10 -179°,0.00
2,O1-C2-O3-H15 1°; O1-C2-C4-C5 -124°; C2-C4-C5-C6 116°; C5-C6-C7-C8 180°; C7-C8-C9-C10 180°,0.37
3,O1-C2-O3-H15 0°; O1-C2-C4-C5 -79°; C2-C4-C5-C6 12°; C5-C6-C7-C8 -179°; C7-C8-C9-C10 -180°,1.34
4,O1-C2-O3-H15 -1°; O1-C2-C4-C5 -24°; C2-C4-C5-C6 -4°; C5-C6-C7-C8 180°; C7-C8-C9-C10 180°,1.47

O=C(O)C/C=C/C=C/C=C\CCO:

conformer,shape,energy above the lowest (kcal/mol)
1,O1-C2-O3-H14 0°; O1-C2-C4-C5 -11°; C2-C4-C5-C6 -128°; C5-C6-C7-C8 -179°; C7-C8-C9-C10 -178°,0.00
2,O1-C2-O3-H14 0°; O1-C2-C4-C5 -13°; C2-C4-C5-C6 -132°; C5-C6-C7-C8 179°; C7-C8-C9-C10 180°,1.56
3,O1-C2-O3-H14 1°; O1-C2-C4-C5 35°; C2-C4-C5-C6 0°; C5-C6-C7-C8 179°; C7-C8-C9-C10 179°,1.73
4,O1-C2-O3-H14 0°; O1-C2-C4-C5 -12°; C2-C4-C5-C6 -130°; C5-C6-C7-C8 -180°; C7-C8-C9-C10 180°,1.79
5,O1-C2-O3-H14 -1°; O1-C2-C4-C5 -29°; C2-C4-C5-C6 -7°; C5-C6-C7-C8 179°; C7-C8-C9-C10 179°,3.76

O=C(O)C/C=C/C=C\C=C/CCO:

conformer,shape,energy above the lowest (kcal/mol)
1,O1-C2-O3-H14 1°; O1-C2-C4-C5 20°; C2-C4-C5-C6 -7°; C5-C6-C7-C8 178°; C7-C8-C9-C10 -179°,0.00
2,O1-C2-O3-H14 0°; O1-C2-C4-C5 13°; C2-C4-C5-C6 132°; C5-C6-C7-C8 -178°; C7-C8-C9-C10 180°,0.05
3,O1-C2-O3-H14 0°; O1-C2-C4-C5 -13°; C2-C4-C5-C6 -129°; C5-C6-C7-C8 180°; C7-C8-C9-C10 180°,0.21
4,O1-C2-O3-H14 -1°; O1-C2-C4-C5 122°; C2-C4-C5-C6 -115°; C5-C6-C7-C8 -179°; C7-C8-C9-C10 178°,0.61
5,O1-C2-O3-H14 0°; O1-C2-C4-C5 -12°; C2-C4-C5-C6 -127°; C5-C6-C7-C8 -179°; C7-C8-C9-C10 -174°,0.74